**Computed deprotonation enthalpies of N#Cc1nc(C(N)=O)c[nH]1 (gas phase, 298.15 K, from a machine-learned potential, ±0.02 eV)**

| ion formed | atom | deprotonation enthalpy (eV) |
| --- | --- | --- |
| N#Cc1nc(C(N)=O)c[n-]1 | N | 13.879 |
| N#Cc1nc(C([NH-])=O)c[nH]1 | N | 15.437 |